Bond lengths and angles of O=C(N[C@H]1[C@H]2OCC[C@@H]2N[C@H]1CO)[C@@H]1CCCS1 (calculated, isolated molecules, atoms numbered as in the SMILES, hydrogens last)

bond,length (Å)
O1=C2,1.229
C2-N3,1.340
N3-C4,1.448
C4-C5,1.514
C5-O6,1.406
O6-C7,1.456
C7-C8,1.555
C8-C9,1.517
C9-N10,1.450
N10-C11,1.499
C11-C12,1.518
C12-O13,1.405
C2-C14,1.527
C14-C15,1.533
C15-C16,1.523
C16-C17,1.524
C17-S18,1.831
C11-C4,1.566
S18-C14,1.822
C9-C5,1.506

angle,value (degrees)
O1-C2-N3,123.6
O1-C2-C14,118.8
N3-C2-C14,117.5
C2-N3-C4,122.9
N3-C4-C5,108.8
N3-C4-C11,116.4
C5-C4-C11,97.5
C4-C5-O6,122.3
C4-C5-C9,102.2
O6-C5-C9,104.4
C5-O6-C7,104.4
O6-C7-C8,107.9
C7-C8-C9,99.3
C8-C9-N10,126.0